# Reaction enthalpies from bond strengths, calculated (isolated molecules, 298.15 K, bond dissociation enthalpies in kcal/mol, ±0.6 kcal/mol)

CC(C)c1ccnc(C(C)(C)C)c1 + hydrogen fluoride (F) → CC(C)c1cc(F)nc(C(C)(C)C)c1 + hydrogen ([H][H])
Broken: C-H in CC(C)c1ccnc(C(C)(C)C)c1 106.3, F-H in hydrogen fluoride (F) 136.3
Formed: C-F in CC(C)c1cc(F)nc(C(C)(C)C)c1 126.2, H-H in hydrogen ([H][H]) 104.1
ΔH = 242.6 - 230.3 = 12.3 kcal/mol